Calculated bond lengths and angles of COCCC(=O)C=O (isolated molecules, atoms numbered as in the SMILES, hydrogens last)

bond: length (Å)
C1-O2: 1.409
O2-C3: 1.410
C3-C4: 1.509
C4-C5: 1.505
C5=O6: 1.210
C5-C7: 1.524
C7=O8: 1.205
C1-H9: 1.086
C1-H10: 1.094
C1-H11: 1.094
C3-H12: 1.095
C3-H13: 1.095
C4-H14: 1.089
C4-H15: 1.093
C7-H16: 1.102

angle: value (degrees)
C1-O2-C3: 111.6
O2-C3-C4: 107.1
C3-C4-C5: 111.8
C4-C5-O6: 124.7
C4-C5-C7: 117.7
O6-C5-C7: 117.6
C5-C7-O8: 122.8